Distorted molecules: calculated positions (Å) and forces (eV/Å, ±0.009); atoms in the order of the SMILES, hydrogens last

CC#C[C@@H]1N[C@H]1CF

Energy above the relaxed shape: 7.574 eV

C1: at (1.284, -1.397, -2.947); force (-30.317, 1.215, -11.704)
C2: at (0.551, -0.922, -1.862); force (-5.788, 2.542, 9.273)
C3: at (-0.113, -0.616, -0.734); force (5.988, -2.706, -10.064)
C4: at (-0.689, -0.217, 0.419); force (-3.985, 0.234, 4.595)
N5: at (-1.391, 1.129, 0.588); force (-1.017, 4.112, -6.561)
C6: at (-0.217, 0.966, 1.248); force (2.949, -1.027, 2.926)
C7: at (-0.487, 1.012, 2.831); force (-0.806, -7.324, -4.017)
F8: at (0.384, 0.057, 3.398); force (-0.299, 0.297, 0.212)
H9: at (0.890, -2.449, -3.304); force (0.646, 1.764, 0.975)
H10: at (0.818, -0.736, -4.046); force (2.277, -1.596, 3.177)
H11: at (2.028, -1.469, -2.760); force (28.784, -1.981, 5.706)
H12: at (-1.439, -0.950, 0.954); force (1.947, 1.183, -1.021)
H13: at (-1.053, 1.901, -0.380); force (-1.776, -3.150, 3.187)
H14: at (0.749, 1.365, 0.789); force (-1.263, -0.223, 1.268)
H15: at (-0.154, 1.865, 3.137); force (1.012, 5.359, 2.316)
H16: at (-1.552, 0.620, 3.030); force (1.650, 1.297, -0.271)

COc1ccc(/C=C/C=C\C=C/S(C)(=O)=O)cc1

Energy above the relaxed shape: 0.987 eV

C1: at (5.051, 4.400, -2.054); force (-2.225, -0.043, 1.195)
O2: at (4.811, 3.056, -1.529); force (1.980, 2.280, -0.953)
C3: at (3.558, 2.719, -1.377); force (-2.201, -2.714, 0.732)
C4: at (3.385, 1.353, -0.902); force (2.179, 1.741, -0.457)
C5: at (2.158, 0.860, -0.691); force (-1.450, -1.607, 0.512)
C6: at (0.985, 1.608, -0.929); force (-0.519, 0.722, -0.534)
C7: at (-0.374, 1.072, -0.719); force (1.763, 1.947, -0.702)
C8: at (-0.703, -0.108, -0.262); force (-0.149, -2.325, 0.938)
C9: at (-2.077, -0.498, -0.089); force (0.416, -2.185, 0.766)
C10: at (-2.537, -1.704, 0.402); force (-0.676, 0.929, -0.276)
C11: at (-1.720, -2.805, 0.869); force (1.748, 2.158, -1.121)
C12: at (-2.083, -3.933, 1.423); force (-1.866, -1.313, 0.671)
S13: at (-3.799, -4.368, 1.761); force (5.629, -0.552, 5.667)
C14: at (-4.108, -3.395, 3.252); force (-0.297, -3.772, 0.565)
O15: at (-3.761, -5.729, 2.155); force (-0.381, -1.052, 0.037)
O16: at (-4.600, -3.887, 0.788); force (-4.420, 2.098, -5.184)
C17: at (1.122, 2.922, -1.438); force (2.025, -2.182, 1.120)
C18: at (2.412, 3.455, -1.639); force (-0.165, 1.148, -0.319)
H19: at (6.080, 4.541, -2.147); force (1.536, -0.049, 0.074)
H20: at (4.606, 5.170, -1.364); force (0.543, -0.793, -0.463)
H21: at (4.580, 4.554, -3.019); force (-0.123, -0.331, -0.198)
H22: at (4.311, 0.776, -0.703); force (-0.800, 0.400, -0.189)
H23: at (2.074, -0.188, -0.334); force (-0.019, 0.865, -0.243)
H24: at (-1.143, 1.761, -0.973); force (-0.678, 0.466, -0.177)
H25: at (0.077, -0.827, 0.010); force (-0.284, 0.264, -0.090)
H26: at (-2.795, 0.207, -0.394); force (-0.878, 0.788, -0.279)
H27: at (-3.628, -1.843, 0.463); force (0.678, 0.150, -0.119)
H28: at (-0.630, -2.658, 0.749); force (-0.632, -0.119, 0.102)
H29: at (-1.378, -4.650, 1.769); force (0.348, -0.511, 0.174)
H30: at (-4.058, -2.396, 3.043); force (0.198, 2.525, -0.468)
H31: at (-3.409, -3.745, 4.041); force (-0.418, 0.420, -0.573)
H32: at (-5.129, -3.717, 3.521); force (0.343, 0.339, 0.039)
H33: at (0.271, 3.507, -1.573); force (-1.214, 0.924, -0.395)
H34: at (2.486, 4.496, -1.988); force (0.009, -0.618, 0.149)